Torsional profiles (calculated, isolated molecules, the rest relaxed at each angle, atoms numbered as in the SMILES, hydrogens last, from a machine-learned potential, ±0.4 kJ/mol):

Clc1ccc(-c2ccncn2)cc1

C4-C5-C6-C7 angle (degrees): relative energy (kJ/mol)
0: 0.4
30: 0.5
60: 9.6
90: 18.5
120: 9.5
150: 0.5
180: 0.4
210: 0.5
240: 9.5
270: 18.5
300: 9.6
330: 0.5

CC#C[C@@H](C)C(=O)O

C3-C4-C6-O7 angle (degrees): relative energy (kJ/mol)
0: 3.6
30: 6.8
60: 7.4
90: 3.9
120: 2.2
150: 3.0
180: 4.3
210: 2.5
240: 0.2
270: 0.7
300: 3.1
330: 2.7